**Calculated bond lengths and angles (gas phase, atoms numbered as in the SMILES, hydrogens last)**

CC(C)(C)C1=C[C@@H](CC(=O)O)C1

bond	length (Å)
C1-C2	1.525
C2-C3	1.531
C2-C4	1.531
C2-C5	1.495
C5=C6	1.343
C6-C7	1.514
C7-C8	1.514
C8-C9	1.502
C9=O10	1.203
C9-O11	1.351
C7-C12	1.562
C12-C5	1.520

angle	value (degrees)
C1-C2-C3	109.9
C1-C2-C4	109.9
C1-C2-C5	109.8
C3-C2-C4	109.2
C3-C2-C5	109.1
C4-C2-C5	109.0
C2-C5-C6	135.1
C2-C5-C12	130.9
C6-C5-C12	93.9
C5-C6-C7	94.3
C6-C7-C8	116.6
C6-C7-C12	85.9
C8-C7-C12	114.8
C7-C8-C9	112.6

CC(C)(C)C1=C[C@@H](CCl)C1

bond	length (Å)
C1-C2	1.531
C2-C3	1.531
C2-C4	1.525
C2-C5	1.495
C5=C6	1.343
C6-C7	1.518
C7-C8	1.507
C8-Cl9	1.792
C7-C10	1.560
C10-C5	1.520

angle	value (degrees)
C1-C2-C3	109.2
C1-C2-C4	109.9
C1-C2-C5	108.9
C3-C2-C4	109.9
C3-C2-C5	108.9
C4-C2-C5	110.0
C2-C5-C6	135.1
C2-C5-C10	130.9
C6-C5-C10	94.0
C5-C6-C7	94.2
C6-C7-C8	114.8
C6-C7-C10	85.9
C8-C7-C10	115.2
C7-C8-Cl9	110.9

CC(C)(C)C1=C[C@@H](N)C1

bond	length (Å)
C1-C2	1.525
C2-C3	1.531
C2-C4	1.531
C2-C5	1.495
C5=C6	1.344
C6-C7	1.510
C7-N8	1.448
C7-C9	1.573
C9-C5	1.520

angle	value (degrees)
C1-C2-C3	109.8
C1-C2-C4	109.9
C1-C2-C5	110.0
C3-C2-C4	109.1
C3-C2-C5	109.0
C4-C2-C5	109.0
C2-C5-C6	134.9
C2-C5-C9	130.9
C6-C5-C9	94.2
C5-C6-C7	94.5
C6-C7-N8	115.3
C6-C7-C9	85.9
N8-C7-C9	120.3
C7-C9-C5	85.4

CC(C)(C)[C@@H]1C=C([C@@H]2CO2)C1

bond	length (Å)
C1-C2	1.527
C2-C3	1.527
C2-C4	1.528
C2-C5	1.532
C5-C6	1.517
C6=C7	1.342
C7-C8	1.464
C8-C9	1.466
C9-O10	1.425
C7-C11	1.514
C11-C5	1.568
O10-C8	1.438

angle	value (degrees)
C1-C2-C3	109.6
C1-C2-C4	108.9
C1-C2-C5	111.9
C3-C2-C4	109.4
C3-C2-C5	108.8
C4-C2-C5	108.2
C2-C5-C6	118.6
C2-C5-C11	118.7
C6-C5-C11	85.8
C5-C6-C7	94.1
C6-C7-C8	134.0
C6-C7-C11	94.5
C8-C7-C11	131.5
C7-C8-C9	120.9

CC(C)(C)[C@@H]1C=C([C@H]2CO2)C1

bond	length (Å)
C1-C2	1.527
C2-C3	1.528
C2-C4	1.527
C2-C5	1.531
C5-C6	1.517
C6=C7	1.342
C7-C8	1.463
C8-C9	1.466
C9-O10	1.424
C7-C11	1.514
C11-C5	1.568
O10-C8	1.439

angle	value (degrees)
C1-C2-C3	109.5
C1-C2-C4	109.7
C1-C2-C5	108.7
C3-C2-C4	109.0
C3-C2-C5	108.2
C4-C2-C5	111.8
C2-C5-C6	118.6
C2-C5-C11	118.6
C6-C5-C11	85.8
C5-C6-C7	94.1
C6-C7-C8	134.0
C6-C7-C11	94.5
C8-C7-C11	131.5
C7-C8-C9	121.0

CC(C)(C)[C@@H]1C=C(F)C1

bond	length (Å)
C1-C2	1.526
C2-C3	1.527
C2-C4	1.528
C2-C5	1.531
C5-C6	1.526
C6=C7	1.331
C7-F8	1.329
C7-C9	1.493
C9-C5	1.572

angle	value (degrees)
C1-C2-C3	109.7
C1-C2-C4	108.9
C1-C2-C5	112.1
C3-C2-C4	109.3
C3-C2-C5	108.6
C4-C2-C5	108.1
C2-C5-C6	118.5
C2-C5-C9	118.0
C6-C5-C9	87.2
C5-C6-C7	91.0
C6-C7-F8	133.2
C6-C7-C9	98.2
F8-C7-C9	128.6
C7-C9-C5	83.5